## Enthalpies of isomers (calculated, isolated molecules, 298.15 K)

### C11H20S (±0.2 kcal/mol)

| isomer | enthalpy above the lowest of these (kcal/mol) |
| --- | --- |
| CS[C@H]1CCC=C[C@@H]1C(C)(C)C | 0.0 |
| CS[C@H]1CCC=C[C@H]1C(C)(C)C | 1.4 |

### C13H19N3O2S (±0.3 kcal/mol)

| isomer | enthalpy above the lowest of these (kcal/mol) |
| --- | --- |
| CC(C)c1ncc(C(=O)O)c2c1[C@H](NN)S[C@H](C)C2 | 1.5 |
| CC(C)c1ncc(C(=O)O)c2c1[C@H](NN)S[C@@H](C)C2 | 0.0 |

### C10H18N2O2S3 (±0.3 kcal/mol)

| isomer | enthalpy above the lowest of these (kcal/mol) |
| --- | --- |
| O=S(=O)(N[C@H]1CC[C@H]2CNS[C@H]21)[C@@H]1CCSC1 | 0.0 |
| O=S(=O)(N[C@H]1CC[C@H]2CNS[C@H]21)[C@H]1CCSC1 | 0.0 |
| O=S(=O)(N[C@H]1CC[C@H]2CNS[C@@H]21)[C@@H]1CCSC1 | 13.1 |
| O=S(=O)(N[C@H]1CC[C@@H]2CNS[C@H]21)[C@H]1CCSC1 | 12.5 |

### C4H9NOSi (±0.3 kcal/mol)

| isomer | enthalpy above the lowest of these (kcal/mol) |
| --- | --- |
| C=CC/C([SiH3])=N/O | 38.5 |
| [SiH3][C@H]1N[C@@H]1[C@@H]1CO1 | 43.0 |
| C=C[C@H]([SiH3])OC=N | 16.0 |
| C[Si](C)(C)C#[N+][O-] | 0.0 |

### C11H15Cl (±0.5 kcal/mol)

| isomer | enthalpy above the lowest of these (kcal/mol) |
| --- | --- |
| CC(C)(Cl)CCc1ccccc1 | 0.0 |
| CCCCCc1ccc(Cl)cc1 | 5.6 |
| Cc1cc(Cl)cc(C(C)(C)C)c1 | 0.8 |

### C9H20N2O2 (±0.6 kcal/mol)

| isomer | enthalpy above the lowest of these (kcal/mol) |
| --- | --- |
| COCCOCN(C)[C@H]1CCNC1 | 0.0 |
| CC[C@H]1NCCCC[C@@H](O)[C@@H]1NO | 0.9 |